Bond dissociation enthalpy by substituent (calculated, isolated molecules, 298.15 K, ±0.02 eV):

substituent	molecule	product	bond dissociation enthalpy (eV)
2-thienyl	O=CN(Cc1cccs1)CC1CO1	O=C[N]CC1CO1 + [CH2]c1cccs1	3.495
4-fluorophenyl	O=CN(Cc1ccc(F)cc1)CC1CO1	O=C[N]CC1CO1 + [CH2]c1ccc(F)cc1	3.625
methylthio	CSCN(C=O)CC1CO1	[CH2]SC + O=C[N]CC1CO1	3.815
cyclopropyl	O=CN(CC1CC1)CC1CO1	O=C[N]CC1CO1 + [CH2]C1CC1	4.039
H	CN(C=O)CC1CO1	[CH3] + O=C[N]CC1CO1	4.076
trifluoromethyl	O=CN(CC1CO1)CC(F)(F)F	O=C[N]CC1CO1 + [CH2]C(F)(F)F	4.128
hydroxymethyl	O=CN(CCO)CC1CO1	O=C[N]CC1CO1 + [CH2]CO	4.150
benzyl	O=CN(CCc1ccccc1)CC1CO1	O=C[N]CC1CO1 + [CH2]Cc1ccccc1	4.191